Isomers (computed, isolated molecules, 298.15 K, ±0.01 eV):

C2H5BFNO2

{"isomer": "OB(O)[N@@]1C[C@@H]1F", "delta_h_relative_to_the_lowest_isomer_listed_ev": 0.000}
{"isomer": "N=C(CF)B(O)O", "delta_h_relative_to_the_lowest_isomer_listed_ev": 0.058}
{"isomer": "OB(O)/C=N/CF", "delta_h_relative_to_the_lowest_isomer_listed_ev": 0.080}

C11H12

{"isomer": "C(=C\\C1CC1)/c1ccccc1", "delta_h_relative_to_the_lowest_isomer_listed_ev": 0.000}
{"isomer": "C(=C/C1CC1)/c1ccccc1", "delta_h_relative_to_the_lowest_isomer_listed_ev": 0.020}

C9H13ClF3NO2

{"isomer": "FC(F)(F)O[C@@H]1CCN[C@@H]2C[C@H](Cl)OC[C@@H]21", "delta_h_relative_to_the_lowest_isomer_listed_ev": 0.000}
{"isomer": "FC(F)(F)O[C@@H]1CCN[C@@H]2C[C@H](Cl)OC[C@H]21", "delta_h_relative_to_the_lowest_isomer_listed_ev": 0.088}
{"isomer": "FC(F)(F)O[C@@H]1CCN[C@@H]2C[C@@H](Cl)OC[C@H]21", "delta_h_relative_to_the_lowest_isomer_listed_ev": 0.108}
{"isomer": "FC(F)(F)O[C@@H]1CCN[C@@H]2C[C@@H](Cl)OC[C@@H]21", "delta_h_relative_to_the_lowest_isomer_listed_ev": 0.190}

C8H12O3

{"isomer": "C=CC/C(O)=C/C(=O)COC", "delta_h_relative_to_the_lowest_isomer_listed_ev": 0.000}
{"isomer": "C=CC/C(O)=C\\C(=O)COC", "delta_h_relative_to_the_lowest_isomer_listed_ev": 0.416}